Computed geometry and vibrations (gas phase, Å, at the energy minimum):

**N#C[C@@H](CO)c1ccncc1, C8H8N2O**

Harmonic vibrations (cm^-1): 32, 96, 105, 123, 194, 274, 322, 335, 360, 382, 453, 539, 578, 651, 676, 756, 817, 834, 886, 892, 981, 1006, 1009, 1039, 1066, 1094, 1099, 1112, 1192, 1222, 1245, 1263, 1284, 1346, 1381, 1392, 1417, 1447, 1511, 1532, 1613, 1647, 2292, 3036, 3078, 3122, 3175, 3180, 3192, 3199, 3820
Zero-point energy: 391 kJ/mol
Entropy at 298.15 K (vibrations below 60 cm^-1 counted as 60): 411.6 J/(mol K)
Rotational constants (GHz): 2.219, 0.708, 0.587

19
C8H8N2O
N -2.5692 -2.0405 0.4973
C -1.4950 -1.6749 0.2738
H 2.2939 -0.1428 0.3749
C 1.7683 1.8299 1.0340
C 1.4869 0.5442 0.5919
H -1.8748 0.8417 0.6654
H 0.5646 -1.9362 0.2679
N 0.8314 2.7338 1.3312
H -1.1880 3.0916 1.4374
H -0.7838 -0.4811 -2.0409
C -0.0671 -1.2054 -1.6460
O -0.2529 -2.4854 -2.1940
H 2.7946 2.1489 1.1590
C -0.4388 2.3521 1.1877
H -1.1774 -2.7300 -2.1015
C 0.1583 0.1586 0.4431
C -0.8257 1.0897 0.7500
C -0.1591 -1.2111 -0.1065
H 0.9338 -0.8832 -1.9246

**N#C[C@@H](COC(F)(F)F)c1cccs1, C8H6F3NOS**

Harmonic vibrations (cm^-1): 18, 29, 41, 66, 116, 126, 170, 215, 241, 297, 314, 440, 448, 452, 503, 564, 586, 597, 626, 642, 689, 716, 761, 815, 856, 860, 872, 912, 926, 1044, 1072, 1098, 1103, 1118, 1159, 1200, 1254, 1270, 1278, 1307, 1322, 1369, 1398, 1433, 1481, 1523, 1581, 2302, 3061, 3070, 3134, 3215, 3231, 3258
Zero-point energy: 348 kJ/mol
Entropy at 298.15 K (vibrations below 60 cm^-1 counted as 60): 481.7 J/(mol K)
Rotational constants (GHz): 1.189, 0.306, 0.267

20
C8H6F3NOS
F 1.3607 4.1828 -1.4737
H -1.1023 -4.1679 0.6807
H -3.0642 -2.8508 1.8300
F -0.6288 3.4224 -1.8122
C 1.9672 -0.1414 0.3401
H 0.6167 0.8923 1.5315
C -1.1035 -3.1053 0.8637
C 0.5908 0.2701 0.6345
O 0.8183 2.3220 -0.5314
C 0.6519 3.0831 -1.6240
F 1.0525 2.4668 -2.7384
C -0.2773 -0.9382 0.8631
N 3.0368 -0.4915 0.0781
C -0.0319 -2.2368 0.5171
S -1.8165 -0.7715 1.6136
H 0.8869 -2.5556 0.0476
H -1.0015 1.3588 -0.3207
C 0.0439 1.1202 -0.5087
H 0.1370 0.5872 -1.4542
C -2.1364 -2.4466 1.4634

**N#C[C@@H](COc1ccccc1)[C@@H]1CO1, C11H11NO2**

Harmonic vibrations (cm^-1): 31, 40, 71, 83, 126, 141, 211, 227, 243, 285, 370, 414, 419, 478, 513, 572, 608, 623, 656, 702, 759, 766, 829, 831, 878, 901, 928, 975, 978, 998, 1015, 1028, 1045, 1089, 1101, 1105, 1116, 1144, 1172, 1178, 1181, 1196, 1252, 1278, 1286, 1310, 1331, 1360, 1362, 1426, 1434, 1493, 1521, 1535, 1538, 1640, 1653, 2300, 3027, 3064, 3085, 3122, 3163, 3186, 3193, 3205, 3213, 3220, 3221
Zero-point energy: 523 kJ/mol
Entropy at 298.15 K (vibrations below 60 cm^-1 counted as 60): 469.9 J/(mol K)
Rotational constants (GHz): 1.709, 0.316, 0.291

25
C11H11NO2
H 1.3121 0.4179 1.3063
H 2.7431 -3.1382 -1.2452
C 0.2651 0.3367 1.0054
O 0.1305 0.5068 -0.3894
C 0.6499 -0.1798 -2.5616
O -2.6595 0.1620 1.9233
H -2.8335 1.7643 3.3098
H 1.6438 -1.6364 0.3476
H 0.0596 0.6573 -2.9054
H -4.0784 1.7470 1.9529
N -0.1257 1.4573 4.2294
C 1.2760 -1.0363 -3.4518
C -2.0264 1.2815 1.3169
H 2.5228 -2.7750 -3.6823
H -0.2153 2.4065 1.2426
C 2.0352 -2.1087 -2.9862
C -0.3193 1.4565 3.0900
H 1.1725 -0.8663 -4.5140
C 2.1581 -2.3107 -1.6205
C 0.7801 -0.3915 -1.1895
H -0.1266 -0.6326 1.3236
C 1.5340 -1.4570 -0.7106
C -3.0892 1.4784 2.2979
H -2.2505 1.4091 0.2652
C -0.5584 1.4511 1.6454

**N#C[C@@H](COc1ccccc1)[C@H]1CO1, C11H11NO2**

Harmonic vibrations (cm^-1): 28, 38, 66, 86, 113, 136, 200, 238, 252, 288, 377, 418, 434, 466, 513, 517, 556, 622, 699, 701, 764, 817, 829, 856, 872, 897, 906, 963, 978, 998, 1004, 1017, 1047, 1069, 1101, 1109, 1130, 1161, 1172, 1173, 1191, 1196, 1254, 1280, 1289, 1296, 1326, 1340, 1360, 1416, 1454, 1493, 1518, 1536, 1538, 1640, 1654, 2298, 3025, 3070, 3079, 3120, 3169, 3187, 3194, 3206, 3214, 3219, 3219
Zero-point energy: 523 kJ/mol
Entropy at 298.15 K (vibrations below 60 cm^-1 counted as 60): 471.5 J/(mol K)
Rotational constants (GHz): 1.422, 0.340, 0.312

25
C11H11NO2
H 3.3659 1.9250 3.5025
C -1.7910 -0.9718 -1.0645
C 2.3222 -0.0831 0.9780
O -1.7469 0.6229 -2.9354
C -1.1750 -0.1104 0.0302
H 4.2220 0.2406 1.8940
H -1.6159 -0.3540 0.9997
H -2.8665 -0.7840 -1.0752
C 3.1769 0.5150 1.8879
H 0.9689 2.5314 3.4686
C 2.6972 1.4611 2.7928
O 0.2093 -0.3772 0.0313
H -1.6638 -0.7277 -4.5783
H -3.1381 -0.8900 -3.4922
C 0.9718 0.2641 0.9659
C -1.5802 -2.3991 -0.7990
H 2.6743 -0.8222 0.2732
C -2.1004 -0.5997 -3.5977
H -1.3716 0.9387 -0.2044
H -0.1714 -0.7424 -2.5439
N -1.4196 -3.5278 -0.6088
C 1.3534 1.7993 2.7728
C 0.4790 1.2062 1.8616
C -1.2381 -0.6030 -2.4223
H -0.5625 1.4881 1.8631

**N#C[C@@H](COc1ccccc1)c1ccc(F)cc1, C15H12FNO**

Harmonic vibrations (cm^-1): 21, 30, 37, 69, 81, 120, 141, 181, 212, 241, 292, 311, 394, 402, 419, 421, 423, 447, 513, 536, 574, 582, 607, 623, 644, 702, 733, 752, 765, 829, 830, 831, 850, 852, 900, 958, 978, 978, 997, 999, 1015, 1032, 1037, 1045, 1095, 1104, 1117, 1118, 1172, 1182, 1196, 1218, 1246, 1270, 1279, 1291, 1320, 1328, 1331, 1359, 1360, 1419, 1454, 1492, 1517, 1536, 1555, 1639, 1646, 1653, 1661, 2296, 3016, 3063, 3078, 3185, 3186, 3193, 3194, 3205, 3213, 3219, 3219, 3220
Zero-point energy: 612 kJ/mol
Entropy at 298.15 K (vibrations below 60 cm^-1 counted as 60): 522.7 J/(mol K)
Rotational constants (GHz): 0.603, 0.232, 0.183

30
C15H12FNO
H -0.7599 -2.6869 3.9239
H 2.4034 -0.2090 -4.3514
H -0.9425 -0.2651 3.3905
H 4.1329 1.4366 -3.6747
C -1.9998 1.7168 2.1485
H 0.3844 -0.5318 -2.9480
H -0.4089 2.4484 0.2240
C 3.0762 2.0230 -1.9031
C 1.1471 0.1815 -2.6706
C -1.0822 -2.3535 2.9491
C 2.2784 0.3690 -3.4468
H 3.8224 2.7421 -1.5961
C 3.2514 1.2926 -3.0676
C -1.6091 -0.5962 1.3744
C -1.6701 0.8695 0.9988
H -2.0971 -3.6706 -0.0063
H 0.4678 1.1697 1.1001
C -1.1835 -1.0028 2.6365
C -1.8435 -2.9116 0.7183
C -1.9369 -1.5580 0.4215
C -1.4146 -3.2813 1.9800
N -2.2134 2.3957 3.0597
O -0.1698 0.6721 -0.8049
C -0.3511 1.3718 0.4039
H -2.2607 -1.2475 -0.5620
C 1.9419 1.8463 -1.1100
H 1.8287 2.4278 -0.2082
C 0.9794 0.9224 -1.5010
H -2.4469 1.0158 0.2464
F -1.3242 -4.5870 2.2752

**N#C[C@@H](CS)B(O)O, C3H6BNO2S**

Harmonic vibrations (cm^-1): 60, 79, 114, 133, 218, 283, 324, 375, 416, 498, 558, 566, 616, 659, 682, 761, 836, 915, 1025, 1030, 1057, 1073, 1154, 1241, 1268, 1333, 1380, 1459, 1480, 2280, 2695, 3038, 3083, 3143, 3841, 3858
Zero-point energy: 260 kJ/mol
Entropy at 298.15 K (vibrations below 60 cm^-1 counted as 60): 396.3 J/(mol K)
Rotational constants (GHz): 1.777, 1.565, 1.062

14
C3H6BNO2S
H 0.5996 -1.8955 -1.3436
C -0.6587 1.1714 0.6446
H -2.5353 0.1460 -0.3724
H 1.6399 -1.7069 1.8466
O 0.9657 -1.9808 -0.4600
O 1.3551 -0.8379 1.5555
S -2.0893 0.0886 0.8888
N -0.5304 0.2025 -2.7016
H -0.2215 1.2903 1.6333
C 0.4012 0.5641 -0.2861
H -0.9880 2.1452 0.2912
B 0.9157 -0.8441 0.2729
C -0.1119 0.4129 -1.6427
H 1.2580 1.2443 -0.3266